# Computed effects of one substituent (isolated molecules, 298.15 K, ±0.5 kcal/mol)

## Addition of bromine to the C=C bond with BrBr

{"substituent": "4-methoxyphenyl", "molecule": "C=CC(CCO)OC(=O)Cc1ccc(OC)cc1", "product": "COc1ccc(CC(=O)OC(CCO)C(Br)CBr)cc1", "reaction_enthalpy_kcal_per_mol": -27.5}
{"substituent": "2-oxopropyl", "molecule": "C=CC(CCO)OC(=O)CCC(C)=O", "product": "CC(=O)CCC(=O)OC(CCO)C(Br)CBr", "reaction_enthalpy_kcal_per_mol": -26.9}
{"substituent": "hydroxy", "molecule": "C=CC(CCO)OC(=O)CO", "product": "O=C(CO)OC(CCO)C(Br)CBr", "reaction_enthalpy_kcal_per_mol": -26.8}
{"substituent": "4-cyanophenyl", "molecule": "C=CC(CCO)OC(=O)Cc1ccc(C#N)cc1", "product": "N#Cc1ccc(CC(=O)OC(CCO)C(Br)CBr)cc1", "reaction_enthalpy_kcal_per_mol": -26.3}
{"substituent": "H", "molecule": "C=CC(CCO)OC(C)=O", "product": "CC(=O)OC(CCO)C(Br)CBr", "reaction_enthalpy_kcal_per_mol": -26.2}
{"substituent": "methylsulfonyl", "molecule": "C=CC(CCO)OC(=O)CS(C)(=O)=O", "product": "CS(=O)(=O)CC(=O)OC(CCO)C(Br)CBr", "reaction_enthalpy_kcal_per_mol": -25.3}

## Bond dissociation enthalpy

{"substituent": "benzyl", "molecule": "N#Cc1cccc(Cc2ccccc2)c1", "product": "N#Cc1c[c]cc(Cc2ccccc2)c1 + [H]", "bond_dissociation_enthalpy_kcal_per_mol": 113.1}
{"substituent": "acetamido", "molecule": "CC(=O)Nc1cccc(C#N)c1", "product": "CC(=O)Nc1c[c]cc(C#N)c1 + [H]", "bond_dissociation_enthalpy_kcal_per_mol": 113.3}
{"substituent": "methoxy", "molecule": "COc1cccc(C#N)c1", "product": "COc1c[c]cc(C#N)c1 + [H]", "bond_dissociation_enthalpy_kcal_per_mol": 113.3}
{"substituent": "acetyl", "molecule": "CC(=O)c1cccc(C#N)c1", "product": "CC(=O)c1c[c]cc(C#N)c1 + [H]", "bond_dissociation_enthalpy_kcal_per_mol": 113.5}
{"substituent": "acetoxy", "molecule": "CC(=O)Oc1cccc(C#N)c1", "product": "CC(=O)Oc1c[c]cc(C#N)c1 + [H]", "bond_dissociation_enthalpy_kcal_per_mol": 113.5}
{"substituent": "carbamoyl", "molecule": "N#Cc1cccc(C(N)=O)c1", "product": "N#Cc1c[c]cc(C(N)=O)c1 + [H]", "bond_dissociation_enthalpy_kcal_per_mol": 113.6}
{"substituent": "chloro", "molecule": "N#Cc1cccc(Cl)c1", "product": "N#Cc1c[c]cc(Cl)c1 + [H]", "bond_dissociation_enthalpy_kcal_per_mol": 113.6}
{"substituent": "cyano", "molecule": "N#Cc1cccc(C#N)c1", "product": "N#Cc1c[c]cc(C#N)c1 + [H]", "bond_dissociation_enthalpy_kcal_per_mol": 114.1}

{"substituent": "carbamoyl", "molecule": "COC(=O)c1cc(C(N)=O)[nH]n1", "product": "COC(=O)c1[c]c(C(N)=O)[nH]n1 + [H]", "bond_dissociation_enthalpy_kcal_per_mol": 121.5}
{"substituent": "tert-butyl", "molecule": "COC(=O)c1cc(C(C)(C)C)[nH]n1", "product": "COC(=O)c1[c]c(C(C)(C)C)[nH]n1 + [H]", "bond_dissociation_enthalpy_kcal_per_mol": 121.5}
{"substituent": "isopropyl", "molecule": "COC(=O)c1cc(C(C)C)[nH]n1", "product": "COC(=O)c1[c]c(C(C)C)[nH]n1 + [H]", "bond_dissociation_enthalpy_kcal_per_mol": 121.7}
{"substituent": "vinyl", "molecule": "C=Cc1cc(C(=O)OC)n[nH]1", "product": "C=Cc1[c]c(C(=O)OC)n[nH]1 + [H]", "bond_dissociation_enthalpy_kcal_per_mol": 122.1}
{"substituent": "amino", "molecule": "COC(=O)c1cc(N)[nH]n1", "product": "COC(=O)c1[c]c(N)[nH]n1 + [H]", "bond_dissociation_enthalpy_kcal_per_mol": 122.1}
{"substituent": "acetamido", "molecule": "COC(=O)c1cc(NC(C)=O)[nH]n1", "product": "COC(=O)c1[c]c(NC(C)=O)[nH]n1 + [H]", "bond_dissociation_enthalpy_kcal_per_mol": 122.2}
{"substituent": "formyl", "molecule": "COC(=O)c1cc(C=O)[nH]n1", "product": "COC(=O)c1[c]c(C=O)[nH]n1 + [H]", "bond_dissociation_enthalpy_kcal_per_mol": 122.4}
{"substituent": "acetoxy", "molecule": "COC(=O)c1cc(OC(C)=O)[nH]n1", "product": "COC(=O)c1[c]c(OC(C)=O)[nH]n1 + [H]", "bond_dissociation_enthalpy_kcal_per_mol": 123.0}